# Bonds broken and formed (calculated, isolated molecules, 298.15 K, bond dissociation enthalpies in kJ/mol, machine-learned potential, ±1.9 kJ/mol)

CC(=O)C=C(O)[SiH3] + N (ammonia) → NO (hydroxylamine) + CC(=O)C=C[SiH3]: ΔH 207.6 kJ/mol
  broken: O-C in CC(=O)C=C(O)[SiH3] 456.9, N-H in N (ammonia) 448.6
  formed: O-N in NO (hydroxylamine) 265.9, C-H in CC(=O)C=C[SiH3] 432.0